Bond dissociation enthalpies (calculated, gas phase, 298.15 K, machine-learned potential, ±0.02 eV)

CSc1c(CN)cccc1C(=O)O

{"bond": "C-H", "radicals_formed": "CSc1c(C(=O)O)[c]ccc1CN + [H]", "bond_dissociation_enthalpy_ev": 4.922}
{"bond": "C-H", "radicals_formed": "CSc1c(CN)c[c]cc1C(=O)O + [H]", "bond_dissociation_enthalpy_ev": 4.898}
{"bond": "C-H", "radicals_formed": "CSc1c(CN)[c]ccc1C(=O)O + [H]", "bond_dissociation_enthalpy_ev": 4.866}
{"bond": "C-O", "radicals_formed": "CSc1c([C]=O)cccc1CN + [OH]", "bond_dissociation_enthalpy_ev": 4.629}
{"bond": "C-C", "radicals_formed": "CSc1[c]cccc1CN + O=[C]O", "bond_dissociation_enthalpy_ev": 4.461}
{"bond": "N-H", "radicals_formed": "CSc1c(C[NH])cccc1C(=O)O + [H]", "bond_dissociation_enthalpy_ev": 4.342}
{"bond": "O-H", "radicals_formed": "CSc1c(CN)cccc1C([O])=O + [H]", "bond_dissociation_enthalpy_ev": 4.294}
{"bond": "C-C", "radicals_formed": "CSc1[c]cccc1C(=O)O + [CH2]N", "bond_dissociation_enthalpy_ev": 4.157}
{"bond": "C-H", "radicals_formed": "[CH2]Sc1c(CN)cccc1C(=O)O + [H]", "bond_dissociation_enthalpy_ev": 4.141}
{"bond": "C-S", "radicals_formed": "C[S] + NCc1[c]c(C(=O)O)ccc1", "bond_dissociation_enthalpy_ev": 3.576}
{"bond": "C-H", "radicals_formed": "CSc1c([CH]N)cccc1C(=O)O + [H]", "bond_dissociation_enthalpy_ev": 3.470}
{"bond": "C-N", "radicals_formed": "[CH2]c1cccc(C(=O)O)c1SC + [NH2]", "bond_dissociation_enthalpy_ev": 3.213}
{"bond": "C-S", "radicals_formed": "[CH3] + NCc1cccc(C(=O)O)c1[S]", "bond_dissociation_enthalpy_ev": 2.903}

CSc1c(Cl)cccc1Cl

{"bond": "C-H", "radicals_formed": "CSc1c(Cl)[c]ccc1Cl + [H]", "bond_dissociation_enthalpy_ev": 4.963}
{"bond": "C-H", "radicals_formed": "CSc1c(Cl)c[c]cc1Cl + [H]", "bond_dissociation_enthalpy_ev": 4.909}
{"bond": "C-H", "radicals_formed": "[CH2]Sc1c(Cl)cccc1Cl + [H]", "bond_dissociation_enthalpy_ev": 4.130}
{"bond": "C-Cl", "radicals_formed": "CSc1[c]cccc1Cl + [Cl]", "bond_dissociation_enthalpy_ev": 4.107}
{"bond": "C-S", "radicals_formed": "C[S] + Clc1[c]c(Cl)ccc1", "bond_dissociation_enthalpy_ev": 3.735}
{"bond": "C-S", "radicals_formed": "[CH3] + [S]c1c(Cl)cccc1Cl", "bond_dissociation_enthalpy_ev": 2.939}

CSc1c(O)cccc1OC(C)=O

{"bond": "C-O", "radicals_formed": "CSc1[c]cccc1OC(C)=O + [OH]", "bond_dissociation_enthalpy_ev": 5.013}
{"bond": "C-H", "radicals_formed": "CSc1c(OC(C)=O)[c]ccc1O + [H]", "bond_dissociation_enthalpy_ev": 5.002}
{"bond": "C-H", "radicals_formed": "CSc1c(O)[c]ccc1OC(C)=O + [H]", "bond_dissociation_enthalpy_ev": 4.993}
{"bond": "C-H", "radicals_formed": "CSc1c(O)c[c]cc1OC(C)=O + [H]", "bond_dissociation_enthalpy_ev": 4.902}
{"bond": "C-O", "radicals_formed": "CSc1[c]cccc1O + CC([O])=O", "bond_dissociation_enthalpy_ev": 4.406}
{"bond": "C-H", "radicals_formed": "[CH2]C(=O)Oc1cccc(O)c1SC + [H]", "bond_dissociation_enthalpy_ev": 4.285}
{"bond": "C-H", "radicals_formed": "[CH2]Sc1c(O)cccc1OC(C)=O + [H]", "bond_dissociation_enthalpy_ev": 4.174}
{"bond": "C-C", "radicals_formed": "CSc1c(O)cccc1O[C]=O + [CH3]", "bond_dissociation_enthalpy_ev": 4.104}
{"bond": "C-S", "radicals_formed": "C[S] + CC(=O)Oc1[c]c(O)ccc1", "bond_dissociation_enthalpy_ev": 3.965}
{"bond": "O-H", "radicals_formed": "CSc1c([O])cccc1OC(C)=O + [H]", "bond_dissociation_enthalpy_ev": 3.871}
{"bond": "C-O", "radicals_formed": "CSc1c([O])cccc1O + C[C]=O", "bond_dissociation_enthalpy_ev": 3.274}
{"bond": "C-S", "radicals_formed": "[CH3] + CC(=O)Oc1cccc(O)c1[S]", "bond_dissociation_enthalpy_ev": 2.795}

CSc1cccc(C(C)(C)C)c1C=O

{"bond": "C-H", "radicals_formed": "CSc1[c]ccc(C(C)(C)C)c1C=O + [H]", "bond_dissociation_enthalpy_ev": 4.932}
{"bond": "C-H", "radicals_formed": "CSc1c[c]cc(C(C)(C)C)c1C=O + [H]", "bond_dissociation_enthalpy_ev": 4.873}
{"bond": "C-H", "radicals_formed": "CSc1cc[c]c(C(C)(C)C)c1C=O + [H]", "bond_dissociation_enthalpy_ev": 4.793}
{"bond": "C-H", "radicals_formed": "[CH2]C(C)(C)c1cccc(SC)c1C=O + [H]", "bond_dissociation_enthalpy_ev": 4.317}
{"bond": "C-H", "radicals_formed": "[CH2]Sc1cccc(C(C)(C)C)c1C=O + [H]", "bond_dissociation_enthalpy_ev": 4.120}
{"bond": "C-C", "radicals_formed": "CSc1ccc[c]c1C=O + C[C](C)C", "bond_dissociation_enthalpy_ev": 4.087}
{"bond": "C-C", "radicals_formed": "CSc1[c]c(C(C)(C)C)ccc1 + [CH]=O", "bond_dissociation_enthalpy_ev": 3.837}
{"bond": "C-H", "radicals_formed": "CSc1cccc(C(C)(C)C)c1[C]=O + [H]", "bond_dissociation_enthalpy_ev": 3.767}
{"bond": "C-S", "radicals_formed": "C[S] + CC(C)(C)c1ccc[c]c1C=O", "bond_dissociation_enthalpy_ev": 3.647}
{"bond": "C-C", "radicals_formed": "CSc1cccc([C](C)C)c1C=O + [CH3]", "bond_dissociation_enthalpy_ev": 3.244}
{"bond": "C-S", "radicals_formed": "[CH3] + CC(C)(C)c1cccc([S])c1C=O", "bond_dissociation_enthalpy_ev": 2.956}

CSc1cccc(C(C)(C)C)c1N(C)C

{"bond": "C-H", "radicals_formed": "CSc1c[c]cc(C(C)(C)C)c1N(C)C + [H]", "bond_dissociation_enthalpy_ev": 4.873}
{"bond": "C-H", "radicals_formed": "CSc1[c]ccc(C(C)(C)C)c1N(C)C + [H]", "bond_dissociation_enthalpy_ev": 4.787}
{"bond": "C-H", "radicals_formed": "CSc1cc[c]c(C(C)(C)C)c1N(C)C + [H]", "bond_dissociation_enthalpy_ev": 4.760}
{"bond": "C-H", "radicals_formed": "[CH2]C(C)(C)c1cccc(SC)c1N(C)C + [H]", "bond_dissociation_enthalpy_ev": 4.376}
{"bond": "C-H", "radicals_formed": "[CH2]Sc1cccc(C(C)(C)C)c1N(C)C + [H]", "bond_dissociation_enthalpy_ev": 4.041}
{"bond": "C-C", "radicals_formed": "CSc1ccc[c]c1N(C)C + C[C](C)C", "bond_dissociation_enthalpy_ev": 3.893}
{"bond": "C-H", "radicals_formed": "[CH2]N(C)c1c(SC)cccc1C(C)(C)C + [H]", "bond_dissociation_enthalpy_ev": 3.884}
{"bond": "C-N", "radicals_formed": "CSc1[c]c(C(C)(C)C)ccc1 + C[N]C", "bond_dissociation_enthalpy_ev": 3.613}
{"bond": "C-S", "radicals_formed": "C[S] + CN(C)c1[c]cccc1C(C)(C)C", "bond_dissociation_enthalpy_ev": 3.538}
{"bond": "C-C", "radicals_formed": "CSc1cccc([C](C)C)c1N(C)C + [CH3]", "bond_dissociation_enthalpy_ev": 3.321}
{"bond": "C-N", "radicals_formed": "C[N]c1c(SC)cccc1C(C)(C)C + [CH3]", "bond_dissociation_enthalpy_ev": 3.035}
{"bond": "C-S", "radicals_formed": "[CH3] + CN(C)c1c([S])cccc1C(C)(C)C", "bond_dissociation_enthalpy_ev": 2.861}

CSc1cccc(C(C)=O)c1SC

{"bond": "C-H", "radicals_formed": "CSc1cc[c]c(C(C)=O)c1SC + [H]", "bond_dissociation_enthalpy_ev": 4.914}
{"bond": "C-H", "radicals_formed": "CSc1c[c]cc(C(C)=O)c1SC + [H]", "bond_dissociation_enthalpy_ev": 4.879}
{"bond": "C-H", "radicals_formed": "CSc1[c]ccc(C(C)=O)c1SC + [H]", "bond_dissociation_enthalpy_ev": 4.845}
{"bond": "C-H", "radicals_formed": "[CH2]C(=O)c1cccc(SC)c1SC + [H]", "bond_dissociation_enthalpy_ev": 4.130}
{"bond": "C-H", "radicals_formed": "[CH2]Sc1c(SC)cccc1C(C)=O + [H]", "bond_dissociation_enthalpy_ev": 4.128}
{"bond": "C-H", "radicals_formed": "[CH2]Sc1cccc(C(C)=O)c1SC + [H]", "bond_dissociation_enthalpy_ev": 4.101}
{"bond": "C-C", "radicals_formed": "CSc1[c]cccc1SC + C[C]=O", "bond_dissociation_enthalpy_ev": 4.044}
{"bond": "C-S", "radicals_formed": "C[S] + CSc1[c]cccc1C(C)=O", "bond_dissociation_enthalpy_ev": 3.708}
{"bond": "C-C", "radicals_formed": "CSc1cccc([C]=O)c1SC + [CH3]", "bond_dissociation_enthalpy_ev": 3.609}
{"bond": "C-S", "radicals_formed": "CSc1[c]c(C(C)=O)ccc1 + C[S]", "bond_dissociation_enthalpy_ev": 3.536}
{"bond": "C-S", "radicals_formed": "[CH3] + CSc1c([S])cccc1C(C)=O", "bond_dissociation_enthalpy_ev": 3.058}
{"bond": "C-S", "radicals_formed": "CSc1cccc(C(C)=O)c1[S] + [CH3]", "bond_dissociation_enthalpy_ev": 2.916}